Tautomeric equilibria (computed, isolated molecules, 298.15 K, ±0.03 eV):

{"tautomer_a": "C=C(O)N=Cc1ccc(C(F)(F)F)cc1", "tautomer_b": "CC(=O)N=Cc1ccc(C(F)(F)F)cc1", "delta_h_a_to_b_ev": -0.606, "delta_g_a_to_b_ev": -0.639, "b_at_equilibrium": ">99"}